Tautomers (calculated, isolated molecules, 298.15 K, ±0.3 to 0.7 kcal/mol)

tautomer A                         tautomer B                         ΔH (A to B) (kcal/mol)  ΔG (A to B) (kcal/mol)
N#CCC(Cc1ccc([N+](=O)[O-])cc1)=NO  N#CCC(Cc1ccc([N+](=O)[O-])cc1)N=O  16.9                    17.0
N#CCCC=NO                          N#CCCCN=O                          16.0                    15.9
N#Cc1ccc(C(CCF)=NO)cc1             N#Cc1ccc(C(CCF)N=O)cc1             18.9                    18.2